Electron affinities of radicals, computed (gas phase, 298.15 K, machine-learned potential, ±0.5 kcal/mol)

| radical | anion | electron affinity (kcal/mol) |
| --- | --- | --- |
| COC(=O)[C](O)CC(C)=O | COC(=O)[C-](O)CC(C)=O | 35.6 |
| CC(=O)N[CH]C(=O)Nc1cccc(C2CC2)c1 | CC(=O)N[CH-]C(=O)Nc1cccc(C2CC2)c1 | 40.5 |
| C#CCC=CC(=O)OCNC([CH2])=O | C#CCC=CC(=O)OCNC([CH2-])=O | 44.6 |
| N[C](C(=O)NCO)C(F)(F)F | N[C-](C(=O)NCO)C(F)(F)F | 44.9 |
| [CH2]C(=O)NC=CP | [CH2-]C(=O)NC=CP | 46.9 |
| [CH2]C(=O)OC1COC(F)C1 | [CH2-]C(=O)OC1COC(F)C1 | 47.8 |
| [CH2]C(=O)NCC(=O)Nc1cccc(C2CC2)c1 | [CH2-]C(=O)NCC(=O)Nc1cccc(C2CC2)c1 | 53.3 |
| [CH2]C(=O)CC(O)C(=O)OC | [CH2-]C(=O)CC(O)C(=O)OC | 55.2 |
| COC(=O)C(O)[CH]C(C)=O | COC(=O)C(O)[CH-]C(C)=O | 56.9 |
| CC(=O)[N]C=CP | CC(=O)[N-]C=CP | 59.8 |
| COC(=O)C([O])CC(C)=O | COC(=O)C([O-])CC(C)=O | 61.1 |
| NC(C(=O)NC[O])C(F)(F)F | NC(C(=O)NC[O-])C(F)(F)F | 63.5 |
| COc1ccc(C2=N[N]C(CF)=C2)cc1 | COc1ccc(-c2cc(CF)[n-]n2)cc1 | 69.2 |
| CC(=O)NCC(=O)[N]c1cccc(C2CC2)c1 | CC(=O)NCC(=O)[N-]c1cccc(C2CC2)c1 | 71.0 |
| C#CCC=CC(=O)OC[N]C(C)=O | C#CCC=CC(=O)OC[N-]C(C)=O | 71.4 |
| [C]#CCC=CC(=O)OCNC(C)=O | [C-]#CCC=CC(=O)OCNC(C)=O | 75.6 |
| CC(=O)[N]CC(=O)Nc1cccc(C2CC2)c1 | CC(=O)[N-]CC(=O)Nc1cccc(C2CC2)c1 | 79.9 |
| NC(C(=O)[N]CO)C(F)(F)F | NC(C(=O)[N-]CO)C(F)(F)F | 82.3 |
| O=S(=O)([N]CCl)c1cccc(Br)c1 | O=S(=O)([N-]CCl)c1cccc(Br)c1 | 91.8 |